# Reaction thermochemistry, computed (isolated molecules, 298.15 K, from a machine-learned potential, ±0.6 kcal/mol)

reaction                                                     type                                             heat of reaction (kcal/mol)
Fc1c[nH]cn1 + ClCl → Fc1c[nH]c(Cl)n1 + Cl                    chlorination of the aromatic ring                -26.6
Fc1c[nH]cn1 + O[N+](=O)[O-] → O=[N+]([O-])c1nc(F)c[nH]1 + O  nitration of the aromatic ring with nitric acid  -25.3
Fc1c[nH]cn1 + ClCl → Fc1nc[nH]c1Cl + Cl                      chlorination of the aromatic ring                -24.1
Fc1c[nH]cn1 + O[N+](=O)[O-] → O=[N+]([O-])c1[nH]cnc1F + O    nitration of the aromatic ring with nitric acid  -25.4